# Conformers, computed (gas phase, atoms numbered as in the SMILES, hydrogens last, ±0.1 kcal/mol)

## O=C1N[C@H](CO)[C@H]1Br

| conformer | shape | energy above the lowest (kcal/mol) |
| --- | --- | --- |
| 1 | N3-C4-C5-O6 -53°; C4-C5-O6-H13 57° | 0.00 |
| 2 | N3-C4-C5-O6 67°; C4-C5-O6-H13 -179° | 0.65 |
| 3 | N3-C4-C5-O6 -54°; C4-C5-O6-H13 -179° | 1.31 |
| 4 | N3-C4-C5-O6 66°; C4-C5-O6-H13 -79° | 1.31 |

## O=C1N[C@H](CO)[C@@H]1Br

| conformer | shape | energy above the lowest (kcal/mol) |
| --- | --- | --- |
| 1 | N3-C4-C5-O6 -177°; C4-C5-O6-H13 76° | 0.00 |
| 2 | N3-C4-C5-O6 69°; C4-C5-O6-H13 -177° | 0.59 |
| 3 | N3-C4-C5-O6 64°; C4-C5-O6-H13 78° | 1.40 |
| 4 | N3-C4-C5-O6 68°; C4-C5-O6-H13 -87° | 1.49 |

## CC(=O)OCC(=O)OC(=O)CF

| conformer | shape | energy above the lowest (kcal/mol) |
| --- | --- | --- |
| 1 | C1-C2-O4-C5 176°; C2-O4-C5-C6 -73°; O4-C5-C6-O7 -7°; C5-C6-O8-C9 163°; C6-O8-C9-O10 134° | 0.00 |
| 2 | C1-C2-O4-C5 178°; C2-O4-C5-C6 -67°; O4-C5-C6-O7 -16°; C5-C6-O8-C9 -171°; C6-O8-C9-O10 -157° | 0.32 |
| 3 | C1-C2-O4-C5 -180°; C2-O4-C5-C6 58°; O4-C5-C6-O7 -156°; C5-C6-O8-C9 -162°; C6-O8-C9-O10 -157° | 0.40 |
| 4 | C1-C2-O4-C5 177°; C2-O4-C5-C6 -69°; O4-C5-C6-O7 -17°; C5-C6-O8-C9 26°; C6-O8-C9-O10 10° | 0.41 |
| 5 | C1-C2-O4-C5 177°; C2-O4-C5-C6 -80°; O4-C5-C6-O7 -172°; C5-C6-O8-C9 169°; C6-O8-C9-O10 132° | 1.51 |

## NC(=O)[C@H]1C[N@@]1F

| conformer | shape | energy above the lowest (kcal/mol) |
| --- | --- | --- |
| 1 | H8-N1-C2-O3 -11°; N1-C2-C4-C5 -165° | 0.00 |
| 2 | H8-N1-C2-O3 161°; N1-C2-C4-C5 -46° | 0.10 |

## Nc1ccc(/C=C\OC(F)(F)F)cc1

| conformer | shape | energy above the lowest (kcal/mol) |
| --- | --- | --- |
| 1 | H15-N1-C2-C3 157°; C4-C5-C6-C7 179°; C6-C7-O8-C9 -178°; C7-O8-C9-F10 60° | 0.00 |
| 2 | H15-N1-C2-C3 26°; C4-C5-C6-C7 -178°; C6-C7-O8-C9 175°; C7-O8-C9-F10 60° | 0.00 |
| 3 | H15-N1-C2-C3 27°; C4-C5-C6-C7 -92°; C6-C7-O8-C9 0°; C7-O8-C9-F10 180° | 8.08 |

## CC#C[C@H](O)C(=O)Cc1cccs1

| conformer | shape | energy above the lowest (kcal/mol) |
| --- | --- | --- |
| 1 | C3-C4-O5-H18 -114°; C3-C4-C6-O7 121°; C4-C6-C8-C9 -49°; C6-C8-C9-C10 101°; hydrogen bond O5-H···O7 1.99 Å | 0.00 |
| 2 | C3-C4-O5-H18 -117°; C3-C4-C6-O7 123°; C4-C6-C8-C9 -55°; C6-C8-C9-C10 -80°; hydrogen bond O5-H···O7 1.99 Å | 0.19 |
| 3 | C3-C4-O5-H18 -117°; C3-C4-C6-O7 122°; C4-C6-C8-C9 -56°; C6-C8-C9-C10 -75°; hydrogen bond O5-H···O7 1.99 Å | 0.20 |
| 4 | C3-C4-O5-H18 -116°; C3-C4-C6-O7 122°; C4-C6-C8-C9 -56°; C6-C8-C9-C10 -80°; hydrogen bond O5-H···O7 1.99 Å | 0.21 |
| 5 | C3-C4-O5-H18 -123°; C3-C4-C6-O7 127°; C4-C6-C8-C9 -154°; C6-C8-C9-C10 -79°; hydrogen bond O5-H···O7 1.99 Å | 1.54 |